**Calculated bond dissociation enthalpy by substituent (gas phase, 298.15 K, ±0.017 eV)**

{"substituent": "formyl", "molecule": "CC(C)(C)CC=O", "product": "[CH2]C(C)(C)CC=O + [H]", "bond_dissociation_enthalpy_ev": 4.429}
{"substituent": "mercapto", "molecule": "CC(C)(C)CS", "product": "[CH2]C(C)(C)CS + [H]", "bond_dissociation_enthalpy_ev": 4.434}
{"substituent": "chloro", "molecule": "CC(C)(C)CCl", "product": "[CH2]C(C)(C)CCl + [H]", "bond_dissociation_enthalpy_ev": 4.434}
{"substituent": "phenyl", "molecule": "CC(C)(C)Cc1ccccc1", "product": "[CH2]C(C)(C)Cc1ccccc1 + [H]", "bond_dissociation_enthalpy_ev": 4.434}
{"substituent": "methylthio", "molecule": "CSCC(C)(C)C", "product": "[CH2]C(C)(C)CSC + [H]", "bond_dissociation_enthalpy_ev": 4.435}
{"substituent": "acetyl", "molecule": "CC(=O)CC(C)(C)C", "product": "[CH2]C(C)(C)CC(C)=O + [H]", "bond_dissociation_enthalpy_ev": 4.439}
{"substituent": "H", "molecule": "CC(C)(C)C (neopentane)", "product": "[CH2]C(C)(C)C + [H]", "bond_dissociation_enthalpy_ev": 4.445}
{"substituent": "methoxycarbonyl", "molecule": "COC(=O)CC(C)(C)C", "product": "[CH2]C(C)(C)CC(=O)OC + [H]", "bond_dissociation_enthalpy_ev": 4.447}
{"substituent": "methylsulfonyl", "molecule": "CC(C)(C)CS(C)(=O)=O", "product": "[CH2]C(C)(C)CS(C)(=O)=O + [H]", "bond_dissociation_enthalpy_ev": 4.447}
{"substituent": "ethynyl", "molecule": "C#CCC(C)(C)C", "product": "C#CCC([CH2])(C)C + [H]", "bond_dissociation_enthalpy_ev": 4.449}
{"substituent": "carbamoyl", "molecule": "CC(C)(C)CC(N)=O", "product": "[CH2]C(C)(C)CC(N)=O + [H]", "bond_dissociation_enthalpy_ev": 4.456}
{"substituent": "cyano", "molecule": "CC(C)(C)CC#N", "product": "[CH2]C(C)(C)CC#N + [H]", "bond_dissociation_enthalpy_ev": 4.458}